## Reaction thermochemistry (calculated, isolated molecules, 298.15 K, ±0.03 eV)

reaction	type	heat of reaction (eV)	ΔG (eV)
C=CC1CCC(C=C)C1(Cl)C#N + O (water) → C=CC1CCC(C=C)C1(O)C#N + Cl (hydrogen chloride)	exchange of chlorine for hydroxyl	0.071	0.096
C=CC1CCC(F)CO1 + O (water) → OCCC1CCC(F)CO1	addition of water to the C=C bond	-0.501	-0.004
C=CC1CCC(N)CO1 + C=CC=C (1,3-butadiene) → NC1CCC(C2CC=CCC2)OC1	Diels-Alder reaction with 1,3-butadiene	-1.743	-1.107
C=CC1CCC(N)c2c(C#Cn3c(Cl)cnc3O)cccc21 + BrBr (bromine) → NC1CCC(C(Br)CBr)c2cccc(C#Cn3c(Cl)cnc3O)c21	addition of bromine to the C=C bond	-1.127	-0.574
C=CC1CCC1C=NO + O (water) → CC(O)C1CCC1C=NO	addition of water to the C=C bond	-0.603	-0.089